Computed heats of reaction (isolated molecules, 298.15 K, ±0.6 kcal/mol)

reaction: type | ΔH (kcal/mol)
- CC1CNC1=O + chlorine (ClCl) -> CC1(Cl)CNC1=O + hydrogen chloride (Cl): chlorination of a saturated carbon | -29.1
- CC1NC(=O)C1CF + chlorine (ClCl) -> O=C1NC(CCl)C1CF + hydrogen chloride (Cl): chlorination of a saturated carbon | -27.9
- CC1NC(=O)C1F + chlorine (ClCl) -> CC1(Cl)NC(=O)C1F + hydrogen chloride (Cl): chlorination of a saturated carbon | -31.7
- CCC1CC(=O)N1 + chlorine (ClCl) -> CC(Cl)C1CC(=O)N1 + hydrogen chloride (Cl): chlorination of a saturated carbon | -31.6
- COC(=O)C1CC(=O)N1 + chlorine (ClCl) -> COC(=O)C1NC(=O)C1Cl + hydrogen chloride (Cl): chlorination of a saturated carbon | -25.5
- COC(=O)C1CNC1=O + water (O) -> methanol (CO) + O=C(O)C1CNC1=O: hydrolysis of the C(=O)-O bond | 5.4